A distorted molecule: calculated positions (Å) and forces (eV/Å, ±0.009); atoms in the order of the SMILES, hydrogens last

CC[C@@H](C)C(F)F

Energy above the relaxed shape: 0.686 eV

C1: at (0.045, -1.289, 1.627); force (0.001, 0.020, 0.025)
C2: at (-0.216, 0.092, 1.040); force (0.030, -0.022, -0.039)
C3: at (0.350, 0.263, -0.368); force (-0.357, -0.507, -0.424)
C4: at (-0.289, -0.686, -1.377); force (0.059, -0.096, 0.108)
C5: at (0.158, 1.688, -0.825); force (-4.008, -5.122, -4.399)
F6: at (0.707, 2.449, -0.080); force (4.598, 6.327, 6.234)
F7: at (0.717, 1.879, -2.052); force (0.117, -0.223, -1.074)
H8: at (1.110, -1.522, 1.605); force (-0.007, -0.004, 0.001)
H9: at (-0.285, -1.336, 2.663); force (-0.001, -0.003, -0.006)
H10: at (-0.480, -2.070, 1.079); force (0.008, 0.011, -0.004)
H11: at (-1.293, 0.282, 1.016); force (-0.014, 0.007, -0.002)
H12: at (0.223, 0.848, 1.691); force (0.002, 0.000, 0.034)
H13: at (1.430, 0.096, -0.343); force (0.044, 0.021, 0.001)
H14: at (-1.373, -0.556, -1.392); force (0.005, 0.010, 0.001)
H15: at (0.091, -0.506, -2.379); force (0.005, 0.012, -0.002)
H16: at (-0.081, -1.720, -1.117); force (-0.025, -0.045, -0.031)
H17: at (-0.890, 1.985, -0.889); force (-0.458, -0.385, -0.424)